**Bonds broken and formed (computed, isolated molecules, 298.15 K, bond dissociation enthalpies in kJ/mol, ±2 kJ/mol)**

CC#CCCCBr + CCl → CC#CCCC(C)Br + Cl
Broken: C-H in CC#CCCCBr 415.7, C-Cl in CCl 349.7
Formed: C-C in CC#CCCC(C)Br 378.0, H-Cl in Cl 431.1
ΔH = 765.4 - 809.1 = -43.7 kJ/mol